**Calculated isomers (gas phase, 298.15 K)**

C14H21N3 (±1.1 kJ/mol):

isomer                                    relative enthalpy (kJ/mol)
CC(C)c1ccc(/C=N/[C@@H]2CN[C@H](C)C2)nc1   0
CC(C)c1ccc(/C=N/[C@@H]2CN[C@@H](C)C2)nc1  3
CC(C)c1ccc(/C=N\[C@@H]2CN[C@H](C)C2)nc1   25
CC(C)c1ccc(/C=N\[C@@H]2CN[C@@H](C)C2)nc1  28

C13H17N5O2S (±1.3 kJ/mol):

isomer                                      relative enthalpy (kJ/mol)
CC(=O)N[C@@H](C)CN(C)c1cc(/N=C/c2ncno2)cs1  0
CC(=O)N[C@@H](C)CN(C)c1cc(/N=C\c2ncno2)cs1  12

C9H12O (±0.8 kJ/mol):

isomer                    relative enthalpy (kJ/mol)
C#CC/C=C/[C@@H](O)C(=C)C  0
C#CC/C=C\[C@@H](O)C(=C)C  10

C5H7NO3 (±1.7 kJ/mol):

isomer                          relative enthalpy (kJ/mol)
NC[C@@H]1CC(=O)OC1=O            0
NC(=O)[C@@H]1C[C@H]1C(=O)O      11
NC(=O)[C@@H]1C=CCOO1            331
O=C[C@@H]1CC[C@H]1[N+](=O)[O-]  414
O=[N+]([O-])/C=C(\O)C1CC1       421
COC1=C[C@@H]([N+](=O)[O-])C1    483
O=[N+]([O-])[C@@H]1C=C1CCO      532
COC[C@@H]1C=C1[N+](=O)[O-]      660

C18H20N2O2 (±1.3 kJ/mol):

isomer                                                    relative enthalpy (kJ/mol)
C[C@@H]1C[C@H]1[C@@H](O)c1c[nH]c(/C=C/c2ccccc2)c1C(N)=O   0
C[C@@H]1C[C@@H]1[C@H](O)c1c[nH]c(/C=C/c2ccccc2)c1C(N)=O   5
C[C@@H]1C[C@@H]1[C@@H](O)c1c[nH]c(/C=C\c2ccccc2)c1C(N)=O  13
C[C@@H]1C[C@@H]1[C@H](O)c1c[nH]c(/C=C\c2ccccc2)c1C(N)=O   14

C11H19NO4S2 (±1.2 kJ/mol):

isomer                                         relative enthalpy (kJ/mol)
COC(=O)[C@@]12CCSC[C@@H]1CCC[C@@H]2S(N)(=O)=O  0
COC(=O)[C@@]12CCSC[C@@H]1CCC[C@H]2S(N)(=O)=O   4
COC(=O)[C@@]12CCSC[C@H]1CCC[C@H]2S(N)(=O)=O    8
COC(=O)[C@@]12CCSC[C@H]1CCC[C@@H]2S(N)(=O)=O   34